Calculated bond lengths and angles (isolated molecules, atoms numbered as in the SMILES, hydrogens last):

O=[N+]([O-])/C(=C/CCl)C1CC1

{"bond": "O1=N2", "length_angstrom": 1.221}
{"bond": "N2-O3", "length_angstrom": 1.222}
{"bond": "N2-C4", "length_angstrom": 1.484}
{"bond": "C4=C5", "length_angstrom": 1.333}
{"bond": "C5-C6", "length_angstrom": 1.485}
{"bond": "C6-Cl7", "length_angstrom": 1.794}
{"bond": "C4-C8", "length_angstrom": 1.474}
{"bond": "C8-C9", "length_angstrom": 1.508}
{"bond": "C9-C10", "length_angstrom": 1.498}
{"bond": "C10-C8", "length_angstrom": 1.505}

{"angle": "O1-N2-O3", "value_degrees": 125.0}
{"angle": "O1-N2-C4", "value_degrees": 118.9}
{"angle": "O3-N2-C4", "value_degrees": 116.1}
{"angle": "N2-C4-C5", "value_degrees": 116.1}
{"angle": "N2-C4-C8", "value_degrees": 114.3}
{"angle": "C5-C4-C8", "value_degrees": 129.5}
{"angle": "C4-C5-C6", "value_degrees": 123.8}
{"angle": "C5-C6-Cl7", "value_degrees": 109.9}
{"angle": "C4-C8-C9", "value_degrees": 119.8}
{"angle": "C4-C8-C10", "value_degrees": 118.2}
{"angle": "C9-C8-C10", "value_degrees": 59.6}
{"angle": "C8-C9-C10", "value_degrees": 60.1}
{"angle": "C9-C10-C8", "value_degrees": 60.3}

O=[N+]([O-])/C(=C\c1ccccc1)C1CC1

{"bond": "O1=N2", "length_angstrom": 1.220}
{"bond": "N2-O3", "length_angstrom": 1.224}
{"bond": "N2-C4", "length_angstrom": 1.473}
{"bond": "C4=C5", "length_angstrom": 1.334}
{"bond": "C5-C6", "length_angstrom": 1.468}
{"bond": "C6:C7", "length_angstrom": 1.398}
{"bond": "C7:C8", "length_angstrom": 1.388}
{"bond": "C8:C9", "length_angstrom": 1.390}
{"bond": "C9:C10", "length_angstrom": 1.391}
{"bond": "C10:C11", "length_angstrom": 1.388}
{"bond": "C4-C12", "length_angstrom": 1.476}
{"bond": "C12-C13", "length_angstrom": 1.499}
{"bond": "C13-C14", "length_angstrom": 1.502}
{"bond": "C11:C6", "length_angstrom": 1.398}
{"bond": "C14-C12", "length_angstrom": 1.509}

{"angle": "O1-N2-O3", "value_degrees": 125.5}
{"angle": "O1-N2-C4", "value_degrees": 118.0}
{"angle": "O3-N2-C4", "value_degrees": 116.4}
{"angle": "N2-C4-C5", "value_degrees": 120.3}
{"angle": "N2-C4-C12", "value_degrees": 111.9}
{"angle": "C5-C4-C12", "value_degrees": 127.8}
{"angle": "C4-C5-C6", "value_degrees": 129.0}
{"angle": "C5-C6-C7", "value_degrees": 118.1}
{"angle": "C5-C6-C11", "value_degrees": 123.1}
{"angle": "C7-C6-C11", "value_degrees": 118.8}
{"angle": "C6-C7-C8", "value_degrees": 120.8}
{"angle": "C7-C8-C9", "value_degrees": 119.9}
{"angle": "C8-C9-C10", "value_degrees": 119.7}
{"angle": "C9-C10-C11", "value_degrees": 120.4}

O=[N+]([O-])/C=C(/c1ccco1)C1CC1

{"bond": "O1=N2", "length_angstrom": 1.223}
{"bond": "N2-O3", "length_angstrom": 1.227}
{"bond": "N2-C4", "length_angstrom": 1.446}
{"bond": "C4=C5", "length_angstrom": 1.343}
{"bond": "C5-C6", "length_angstrom": 1.450}
{"bond": "C6:C7", "length_angstrom": 1.365}
{"bond": "C7:C8", "length_angstrom": 1.427}
{"bond": "C8:C9", "length_angstrom": 1.356}
{"bond": "C9:O10", "length_angstrom": 1.357}
{"bond": "C5-C11", "length_angstrom": 1.489}
{"bond": "C11-C12", "length_angstrom": 1.507}
{"bond": "C12-C13", "length_angstrom": 1.501}
{"bond": "O10:C6", "length_angstrom": 1.365}
{"bond": "C13-C11", "length_angstrom": 1.498}

{"angle": "O1-N2-O3", "value_degrees": 125.0}
{"angle": "O1-N2-C4", "value_degrees": 119.3}
{"angle": "O3-N2-C4", "value_degrees": 115.7}
{"angle": "N2-C4-C5", "value_degrees": 123.1}
{"angle": "C4-C5-C6", "value_degrees": 118.4}
{"angle": "C4-C5-C11", "value_degrees": 124.7}
{"angle": "C6-C5-C11", "value_degrees": 116.9}
{"angle": "C5-C6-C7", "value_degrees": 132.0}
{"angle": "C5-C6-O10", "value_degrees": 118.1}
{"angle": "C7-C6-O10", "value_degrees": 109.8}
{"angle": "C6-C7-C8", "value_degrees": 106.5}
{"angle": "C7-C8-C9", "value_degrees": 106.0}
{"angle": "C8-C9-O10", "value_degrees": 110.8}
{"angle": "C9-O10-C6", "value_degrees": 106.9}

O=[N+]([O-])c1ccc(/C(=C/Br)C2CC2)cc1

{"bond": "O1=N2", "length_angstrom": 1.222}
{"bond": "N2-O3", "length_angstrom": 1.222}
{"bond": "N2-C4", "length_angstrom": 1.467}
{"bond": "C4:C5", "length_angstrom": 1.387}
{"bond": "C5:C6", "length_angstrom": 1.386}
{"bond": "C6:C7", "length_angstrom": 1.400}
{"bond": "C7-C8", "length_angstrom": 1.481}
{"bond": "C8=C9", "length_angstrom": 1.339}
{"bond": "C9-Br10", "length_angstrom": 1.876}
{"bond": "C8-C11", "length_angstrom": 1.490}
{"bond": "C11-C12", "length_angstrom": 1.503}
{"bond": "C12-C13", "length_angstrom": 1.500}
{"bond": "C7:C14", "length_angstrom": 1.399}
{"bond": "C14:C15", "length_angstrom": 1.387}
{"bond": "C15:C4", "length_angstrom": 1.386}
{"bond": "C13-C11", "length_angstrom": 1.507}

{"angle": "O1-N2-O3", "value_degrees": 124.8}
{"angle": "O1-N2-C4", "value_degrees": 117.6}
{"angle": "O3-N2-C4", "value_degrees": 117.6}
{"angle": "N2-C4-C5", "value_degrees": 118.9}
{"angle": "N2-C4-C15", "value_degrees": 118.9}
{"angle": "C5-C4-C15", "value_degrees": 122.2}
{"angle": "C4-C5-C6", "value_degrees": 118.6}
{"angle": "C5-C6-C7", "value_degrees": 120.9}
{"angle": "C6-C7-C8", "value_degrees": 119.8}
{"angle": "C6-C7-C14", "value_degrees": 118.8}
{"angle": "C8-C7-C14", "value_degrees": 121.4}
{"angle": "C7-C8-C9", "value_degrees": 118.3}
{"angle": "C7-C8-C11", "value_degrees": 119.5}
{"angle": "C9-C8-C11", "value_degrees": 122.1}

O=[N+]([O-])c1ccc(/C(=C/[C@@H]2CO2)C2CC2)cc1

{"bond": "O1=N2", "length_angstrom": 1.223}
{"bond": "N2-O3", "length_angstrom": 1.223}
{"bond": "N2-C4", "length_angstrom": 1.466}
{"bond": "C4:C5", "length_angstrom": 1.385}
{"bond": "C5:C6", "length_angstrom": 1.387}
{"bond": "C6:C7", "length_angstrom": 1.399}
{"bond": "C7-C8", "length_angstrom": 1.481}
{"bond": "C8=C9", "length_angstrom": 1.344}
{"bond": "C9-C10", "length_angstrom": 1.470}
{"bond": "C10-C11", "length_angstrom": 1.467}
{"bond": "C11-O12", "length_angstrom": 1.423}
{"bond": "C8-C13", "length_angstrom": 1.496}
{"bond": "C13-C14", "length_angstrom": 1.504}
{"bond": "C14-C15", "length_angstrom": 1.500}
{"bond": "C7:C16", "length_angstrom": 1.400}
{"bond": "C16:C17", "length_angstrom": 1.386}
{"bond": "C17:C4", "length_angstrom": 1.387}
{"bond": "O12-C10", "length_angstrom": 1.440}
{"bond": "C15-C13", "length_angstrom": 1.506}

{"angle": "O1-N2-O3", "value_degrees": 124.7}
{"angle": "O1-N2-C4", "value_degrees": 117.6}
{"angle": "O3-N2-C4", "value_degrees": 117.6}
{"angle": "N2-C4-C5", "value_degrees": 119.0}
{"angle": "N2-C4-C17", "value_degrees": 119.0}
{"angle": "C5-C4-C17", "value_degrees": 122.0}
{"angle": "C4-C5-C6", "value_degrees": 118.6}
{"angle": "C5-C6-C7", "value_degrees": 121.2}
{"angle": "C6-C7-C8", "value_degrees": 120.1}
{"angle": "C6-C7-C16", "value_degrees": 118.5}
{"angle": "C8-C7-C16", "value_degrees": 121.5}
{"angle": "C7-C8-C9", "value_degrees": 120.1}
{"angle": "C7-C8-C13", "value_degrees": 117.5}
{"angle": "C9-C8-C13", "value_degrees": 122.3}

O=[N+]([O-])c1ccc(/C(=C/CO)C2CC2)cc1

{"bond": "O1=N2", "length_angstrom": 1.222}
{"bond": "N2-O3", "length_angstrom": 1.223}
{"bond": "N2-C4", "length_angstrom": 1.466}
{"bond": "C4:C5", "length_angstrom": 1.386}
{"bond": "C5:C6", "length_angstrom": 1.387}
{"bond": "C6:C7", "length_angstrom": 1.399}
{"bond": "C7-C8", "length_angstrom": 1.482}
{"bond": "C8=C9", "length_angstrom": 1.344}
{"bond": "C9-C10", "length_angstrom": 1.494}
{"bond": "C10-O11", "length_angstrom": 1.424}
{"bond": "C8-C12", "length_angstrom": 1.497}
{"bond": "C12-C13", "length_angstrom": 1.504}
{"bond": "C13-C14", "length_angstrom": 1.500}
{"bond": "C7:C15", "length_angstrom": 1.400}
{"bond": "C15:C16", "length_angstrom": 1.386}
{"bond": "C16:C4", "length_angstrom": 1.386}
{"bond": "C14-C12", "length_angstrom": 1.506}

{"angle": "O1-N2-O3", "value_degrees": 124.7}
{"angle": "O1-N2-C4", "value_degrees": 117.6}
{"angle": "O3-N2-C4", "value_degrees": 117.6}
{"angle": "N2-C4-C5", "value_degrees": 119.0}
{"angle": "N2-C4-C16", "value_degrees": 118.9}
{"angle": "C5-C4-C16", "value_degrees": 122.1}
{"angle": "C4-C5-C6", "value_degrees": 118.6}
{"angle": "C5-C6-C7", "value_degrees": 121.2}
{"angle": "C6-C7-C8", "value_degrees": 120.1}
{"angle": "C6-C7-C15", "value_degrees": 118.5}
{"angle": "C8-C7-C15", "value_degrees": 121.3}
{"angle": "C7-C8-C9", "value_degrees": 120.1}
{"angle": "C7-C8-C12", "value_degrees": 117.4}
{"angle": "C9-C8-C12", "value_degrees": 122.5}